Proton affinities (calculated, isolated molecules, 298.15 K, ±2 kJ/mol)

C=CC(Cc1ccccc1)NC=CCC(C)=O:

ion formed: atom; proton affinity (kJ/mol)
C=CC(Cc1ccccc1)[NH2+]C=CCC(C)=O: N; 972.4

CC(=O)Oc1cccc(CCF)c1:

CC(=[OH+])Oc1cccc(CCF)c1: O; 846.4
CC(=O)[OH+]c1cccc(CCF)c1: O; 766.8

Brc1cccnn1:

Brc1cccn[nH+]1: N; 897.1
Brc1ccc[nH+]n1: N; 895.5

CCCC(N)CS(C)(=O)=O:

CCCC([NH3+])CS(C)(=O)=O: N; 943.6

CC#CO:

CC#C[OH2+]: O; 656.2

Cc1ccc(C(=O)CS(C)=O)cc1:

Cc1ccc(C(=O)CS(C)=[OH+])cc1: O; 924.1
Cc1ccc(C(=[OH+])CS(C)=O)cc1: O; 905.5

CP(C)C(O)C=CC(=O)S:

C[PH+](C)C(O)C=CC(=O)S: P; 952.0
CP(C)C(O)C=CC(=[OH+])S: O; 884.8

O=C1CC(Cl)CN1[N+](=O)[O-]:

O=[N+]([O-])N1CC(Cl)CC1=[OH+]: O; 827.4

CN(C)c1cocc1-c1ccccc1:

C[NH+](C)c1cocc1-c1ccccc1: N; 939.7

CC1CCC(=O)C(C#N)C1:

CC1CCC(=O)C(C#[NH+])C1: N; 809.5
CC1CCC(=[OH+])C(C#N)C1: O; 800.7